Bonds broken and formed, computed (isolated molecules, 298.15 K, bond dissociation enthalpies in kJ/mol, machine-learned potential, ±2 kJ/mol)

O=C(O)CNCCO + hydrogen chloride, Cl → O=C(O)CNCCl + methanol, CO: ΔH 30 kJ/mol
  broken: C-C in O=C(O)CNCCO 342, Cl-H in hydrogen chloride, Cl 431
  formed: C-Cl in O=C(O)CNCCl 341, C-H in methanol, CO 402

O=C(O)CNCCl + hydrogen, [H][H] → chloromethane, CCl + glycine, NCC(=O)O: ΔH -42 kJ/mol
  broken: C-N in O=C(O)CNCCl 360, H-H in hydrogen, [H][H] 435
  formed: C-H in chloromethane, CCl 415, N-H in glycine, NCC(=O)O 422

O=C(O)CNCF + methane, C → propionic acid, CCC(=O)O + NCF: ΔH -19 kJ/mol
  broken: C-N in O=C(O)CNCF 341, C-H in methane, C 438
  formed: C-C in propionic acid, CCC(=O)O 363, N-H in NCF 435

O=C(O)CNCc1ccccc1 + hydrogen chloride, Cl → O=C(O)Cl + CNCc1ccccc1: ΔH 50 kJ/mol
  broken: C-C in O=C(O)CNCc1ccccc1 359, Cl-H in hydrogen chloride, Cl 431
  formed: C-Cl in O=C(O)Cl 352, C-H in CNCc1ccccc1 388

O=C(O)CNOC(F)(F)F + chlorine, ClCl → O=C(O)C(Cl)NOC(F)(F)F + hydrogen chloride, Cl: ΔH -107 kJ/mol
  broken: C-H in O=C(O)CNOC(F)(F)F 367, Cl-Cl in chlorine, ClCl 242
  formed: C-Cl in O=C(O)C(Cl)NOC(F)(F)F 285, H-Cl in hydrogen chloride, Cl 431

O=C(O)CNS + ammonia, N → NS + glycine, NCC(=O)O: ΔH 19 kJ/mol
  broken: S-N in O=C(O)CNS 271, N-H in ammonia, N 449
  formed: S-N in NS 279, N-H in glycine, NCC(=O)O 422